Conformers (calculated, isolated molecules, atoms numbered as in the SMILES, hydrogens last, machine-learned potential, ±0.004 eV)

**COC(=O)[C@H](CO)c1ccncn1**

conformer	shape	relative energy (eV)
1	C1-O2-C3-O4 3°; O2-C3-C5-C6 176°; C3-C5-C6-O7 62°; C5-C6-O7-H20 -67°; C3-C5-C8-C9 -135°; hydrogen bond O7-H···O4 2.13 Å	0.000
2	C1-O2-C3-O4 -3°; O2-C3-C5-C6 -57°; C3-C5-C6-O7 -52°; C5-C6-O7-H20 -62°; C3-C5-C8-C9 -81°; hydrogen bond O7-H···N13 2.08 Å	0.008
3	C1-O2-C3-O4 6°; O2-C3-C5-C6 -164°; C3-C5-C6-O7 -66°; C5-C6-O7-H20 60°; C3-C5-C8-C9 -162°; hydrogen bond O7-H···O4 2.11 Å	0.039
4	C1-O2-C3-O4 -2°; O2-C3-C5-C6 -79°; C3-C5-C6-O7 169°; C5-C6-O7-H20 66°; C3-C5-C8-C9 -44°; hydrogen bond O7-H···N13 2.06 Å	0.047
5	C1-O2-C3-O4 0°; O2-C3-C5-C6 32°; C3-C5-C6-O7 168°; C5-C6-O7-H20 69°; C3-C5-C8-C9 -45°; hydrogen bond O7-H···N13 2.12 Å	0.050

**N[C@H]1CCNC[C@@H]1Oc1nnn(C(F)F)n1**

conformer	shape	relative energy (eV)
1	H17-N1-C2-C3 59°; C6-C7-O8-C9 82°; C7-O8-C9-N10 176°; N11-N12-C13-F14 -120°; N1 on C2 equatorial; O8 on C7 equatorial	0.000
2	H17-N1-C2-C3 177°; C6-C7-O8-C9 80°; C7-O8-C9-N10 0°; N11-N12-C13-F14 -120°; N1 on C2 equatorial; O8 on C7 equatorial	0.012
3	H17-N1-C2-C3 176°; C6-C7-O8-C9 79°; C7-O8-C9-N10 1°; N11-N12-C13-F14 64°; N1 on C2 equatorial; O8 on C7 equatorial	0.057
4	H17-N1-C2-C3 -71°; C6-C7-O8-C9 138°; C7-O8-C9-N10 2°; N11-N12-C13-F14 -120°; N1 on C2 equatorial; O8 on C7 equatorial	0.070
5	H17-N1-C2-C3 -65°; C6-C7-O8-C9 159°; C7-O8-C9-N10 178°; N11-N12-C13-F14 -121°; N1 on C2 axial; O8 on C7 axial	0.086

**CC(C)(C)CC(=O)OCc1ccco1**

conformer	shape	relative energy (eV)
1	C1-C2-C5-C6 -53°; C2-C5-C6-O7 -78°; C5-C6-O8-C9 -172°; C6-O8-C9-C10 80°; O8-C9-C10-C11 -97°	0.000
2	C1-C2-C5-C6 -175°; C2-C5-C6-O7 -81°; C5-C6-O8-C9 -171°; C6-O8-C9-C10 78°; O8-C9-C10-C11 -95°	0.000
3	C1-C2-C5-C6 -58°; C2-C5-C6-O7 -80°; C5-C6-O8-C9 180°; C6-O8-C9-C10 -83°; O8-C9-C10-C11 92°	0.042
4	C1-C2-C5-C6 -177°; C2-C5-C6-O7 -83°; C5-C6-O8-C9 -176°; C6-O8-C9-C10 170°; O8-C9-C10-C11 108°	0.061
5	C1-C2-C5-C6 -54°; C2-C5-C6-O7 -77°; C5-C6-O8-C9 -178°; C6-O8-C9-C10 179°; O8-C9-C10-C11 -105°	0.063

**CC(C)(C)[C@H](O)/C=C/C(=O)[Si](C)(C)C**

conformer	shape	relative energy (eV)
1	C1-C2-C5-O6 -179°; C2-C5-O6-H25 178°; C2-C5-C7-C8 -117°; C7-C8-C9-O10 -180°; C8-C9-Si11-C12 -179°	0.000
2	C1-C2-C5-O6 63°; C2-C5-O6-H25 67°; C2-C5-C7-C8 123°; C7-C8-C9-O10 -178°; C8-C9-Si11-C12 -64°	0.046
3	C1-C2-C5-O6 -178°; C2-C5-O6-H25 178°; C2-C5-C7-C8 110°; C7-C8-C9-O10 -2°; C8-C9-Si11-C12 175°	0.059
4	C1-C2-C5-O6 -178°; C2-C5-O6-H25 -68°; C2-C5-C7-C8 -115°; C7-C8-C9-O10 179°; C8-C9-Si11-C12 -59°	0.080
5	C1-C2-C5-O6 -174°; C2-C5-O6-H25 -66°; C2-C5-C7-C8 130°; C7-C8-C9-O10 4°; C8-C9-Si11-C12 120°	0.089

**CC(C)(C)[C@H](O)/C=C\C(=O)[Si](C)(C)C**

conformer	shape	relative energy (eV)
1	C1-C2-C5-O6 -61°; C2-C5-O6-H25 166°; C2-C5-C7-C8 -166°; C7-C8-C9-O10 -24°; C8-C9-Si11-C12 125°; hydrogen bond O6-H···O10 1.95 Å	0.000
2	C1-C2-C5-O6 59°; C2-C5-O6-H25 165°; C2-C5-C7-C8 -167°; C7-C8-C9-O10 -22°; C8-C9-Si11-C12 -33°; hydrogen bond O6-H···O10 1.94 Å	0.008
3	C1-C2-C5-O6 -60°; C2-C5-O6-H25 170°; C2-C5-C7-C8 -109°; C7-C8-C9-O10 20°; C8-C9-Si11-C12 174°	0.089
4	C1-C2-C5-O6 63°; C2-C5-O6-H25 -175°; C2-C5-C7-C8 -108°; C7-C8-C9-O10 135°; C8-C9-Si11-C12 -8°	0.117

**F[C@H]1CC[C@H](Cl)C1**

conformer	shape	relative energy (eV)
1	differs in other angles	0.000
2	differs in other angles	0.024